**Effects of one substituent (computed, gas phase, 298.15 K, from a machine-learned potential, ±0.6 kcal/mol)**

Bond dissociation enthalpy

substituent: molecule | product | bond dissociation enthalpy (kcal/mol)
H: C=CC(O)CC(C)=O | C=C[C](O)CC(C)=O + [H] | 80.4
benzyl: C=CC(O)CC(=O)CCc1ccccc1 | C=C[C](O)CC(=O)CCc1ccccc1 + [H] | 79.7
fluoro: C=CC(O)CC(=O)CF | C=C[C](O)CC(=O)CF + [H] | 80.1
phenoxy: C=CC(O)CC(=O)COc1ccccc1 | C=C[C](O)CC(=O)COc1ccccc1 + [H] | 78.6
trimethylsilyl: C=CC(O)CC(=O)C[Si](C)(C)C | C=C[C](O)CC(=O)C[Si](C)(C)C + [H] | 78.6
bromo: C=CC(O)CC(=O)CBr | C=C[C](O)CC(=O)CBr + [H] | 80.1
2-hydroxyethyl: C=CC(O)CC(=O)CCCO | C=C[C](O)CC(=O)CCCO + [H] | 80.0

Imine formation with methylamine with CN

substituent: molecule | product | reaction enthalpy (kcal/mol)
4-chlorophenyl: O=C(CO)Cc1ccc(Cl)cc1 | CN=C(CO)Cc1ccc(Cl)cc1 + O | -1.9
methyl: CCC(=O)CO | CCC(CO)=NC + O | -0.7
4-methoxyphenyl: COc1ccc(CC(=O)CO)cc1 | CN=C(CO)Cc1ccc(OC)cc1 + O | -0.6
ethynyl: C#CCC(=O)CO | C#CCC(CO)=NC + O | -1.3
4-methylphenyl: Cc1ccc(CC(=O)CO)cc1 | CN=C(CO)Cc1ccc(C)cc1 + O | -1.2
phenoxy: O=C(CO)COc1ccccc1 | CN=C(CO)COc1ccccc1 + O | -1.4
propynyl: CC#CCC(=O)CO | CC#CCC(CO)=NC + O | -1.1
carboxymethyl: O=C(O)CCC(=O)CO | CN=C(CO)CCC(=O)O + O | 0.7
vinyl: C=CCC(=O)CO | C=CCC(CO)=NC + O | -1.9
fluoro: O=C(CO)CF | CN=C(CO)CF + O | -1.5
acetoxy: CC(=O)OCC(=O)CO | CN=C(CO)COC(C)=O + O | -1.2
methoxy: COCC(=O)CO | CN=C(CO)COC + O | -0.6
hydroxy: O=C(CO)CO | CN=C(CO)CO + O | 1.8
cyclobutyl: O=C(CO)CC1CCC1 | CN=C(CO)CC1CCC1 + O | -0.1
cyanomethyl: N#CCCC(=O)CO | CN=C(CO)CCC#N + O | -0.5
fluoromethyl: O=C(CO)CCF | CN=C(CO)CCF + O | -1.2
dimethylphosphino: CP(C)CC(=O)CO | CN=C(CO)CP(C)C + O | 1.9
4-pyridyl: O=C(CO)Cc1ccncc1 | CN=C(CO)Cc1ccncc1 + O | -1.7
amino: NCC(=O)CO | CN=C(CN)CO + O | 0.9
methoxymethyl: COCCC(=O)CO | CN=C(CO)CCOC + O | -0.4
4-aminophenyl: Nc1ccc(CC(=O)CO)cc1 | CN=C(CO)Cc1ccc(N)cc1 + O | -1.3
4-cyanophenyl: N#Cc1ccc(CC(=O)CO)cc1 | CN=C(CO)Cc1ccc(C#N)cc1 + O | -1.9
cyano: N#CCC(=O)CO | CN=C(CO)CC#N + O | -2.0
trimethylsilyl: C[Si](C)(C)CC(=O)CO | CN=C(CO)C[Si](C)(C)C + O | 0.1
mercapto: O=C(CO)CS | CN=C(CO)CS + O | -1.8
4-nitrophenyl: O=C(CO)Cc1ccc([N+](=O)[O-])cc1 | CN=C(CO)Cc1ccc([N+](=O)[O-])cc1 + O | -1.9
chloro: O=C(CO)CCl | CN=C(CO)CCl + O | -1.8
bromo: O=C(CO)CBr | CN=C(CO)CBr + O | -2.9
chloromethyl: O=C(CO)CCCl | CN=C(CO)CCCl + O | -1.0
2-furyl: O=C(CO)Cc1ccco1 | CN=C(CO)Cc1ccco1 + O | -1.7
tert-butyl: CC(C)(C)CC(=O)CO | CN=C(CO)CC(C)(C)C + O | -0.6
4-(trifluoromethyl)phenyl: O=C(CO)Cc1ccc(C(F)(F)F)cc1 | CN=C(CO)Cc1ccc(C(F)(F)F)cc1 + O | -1.8
carbamoyl: NC(=O)CC(=O)CO | CN=C(CO)CC(N)=O + O | -1.2
allyl: C=CCCC(=O)CO | C=CCCC(CO)=NC + O | -0.8
isopropenyl: C=C(C)CC(=O)CO | C=C(C)CC(CO)=NC + O | -2.0
oxiranyl: O=C(CO)CC1CO1 | CN=C(CO)CC1CO1 + O | -1.3
2-hydroxyethyl: O=C(CO)CCCO | CN=C(CO)CCCO + O | -0.7
benzyl: O=C(CO)CCc1ccccc1 | CN=C(CO)CCc1ccccc1 + O | -1.5
dihydroxyboryl: O=C(CO)CB(O)O | CN=C(CO)CB(O)O + O | 1.4
silyl: O=C(CO)C[SiH3] | CN=C(CO)C[SiH3] + O | -1.3